Effects of one substituent, calculated (gas phase, 298.15 K, ±2 kJ/mol)

Bond dissociation enthalpy

substituent: molecule; product; bond dissociation enthalpy (kJ/mol)
- H: N#CC(N)CCc1ccccc1; [C]#N + N[CH]CCc1ccccc1; 474
- allyl: C=CCC(N)(C#N)CCc1ccccc1; C=CC[C](N)CCc1ccccc1 + [C]#N; 472
- acetyl: CC(=O)C(N)(C#N)CCc1ccccc1; CC(=O)[C](N)CCc1ccccc1 + [C]#N; 388
- fluoro: N#CC(N)(F)CCc1ccccc1; [C]#N + N[C](F)CCc1ccccc1; 474
- 4-pyridyl: N#CC(N)(CCc1ccccc1)c1ccncc1; [C]#N + N[C](CCc1ccccc1)c1ccncc1; 408
- 2-furyl: N#CC(N)(CCc1ccccc1)c1ccco1; [C]#N + N[C](CCc1ccccc1)c1ccco1; 405

- 4-methoxyphenyl: C=CCC(OC)(OC)c1ccc(OC)cc1; C=CC[C](OC)c1ccc(OC)cc1 + C[O]; 341
- methoxycarbonyl: C=CCC(OC)(OC)C(=O)OC; C=CC[C](OC)C(=O)OC + C[O]; 323
- vinyl: C=CCC(C=C)(OC)OC; C=CC[C](C=C)OC + C[O]; 320
- methyl: C=CCC(C)(OC)OC; C=CC[C](C)OC + C[O]; 377
- cyano: C=CCC(C#N)(OC)OC; C=CC[C](C#N)OC + C[O]; 324
- H: C=CCC(OC)OC; C=CC[CH]OC + C[O]; 372
- hydroxy: C=CCC(O)(OC)OC; C=CC[C](O)OC + C[O]; 393
- 4-cyanophenyl: C=CCC(OC)(OC)c1ccc(C#N)cc1; C=CC[C](OC)c1ccc(C#N)cc1 + C[O]; 330

Hydrogenation of the C=O bond with [H][H]

substituent: molecule; product; reaction enthalpy (kJ/mol)
- H: CC(=O)CC=[N+]=[N-]; CC(O)CC=[N+]=[N-]; -65
- dimethylamino: CN(C)CC(=O)CC=[N+]=[N-]; CN(C)CC(O)CC=[N+]=[N-]; -71
- carboxy: [N-]=[N+]=CCC(=O)CC(=O)O; [N-]=[N+]=CCC(O)CC(=O)O; -81
- vinyl: C=CCC(=O)CC=[N+]=[N-]; C=CCC(O)CC=[N+]=[N-]; -69
- isopropyl: CC(C)CC(=O)CC=[N+]=[N-]; CC(C)CC(O)CC=[N+]=[N-]; -63
- methoxycarbonyl: COC(=O)CC(=O)CC=[N+]=[N-]; COC(=O)CC(O)CC=[N+]=[N-]; -75
- methyl: CCC(=O)CC=[N+]=[N-]; CCC(O)CC=[N+]=[N-]; -64